## Isomers (calculated, isolated molecules, 298.15 K, ±0.2 kcal/mol)

### C5H6O3

isomer: ΔH relative to the lowest isomer listed (kcal/mol)
C=C[C@@H]1O[C@@H]1C(=O)O: 0.4
C=C[C@@H]1O[C@H]1C(=O)O: 0.0

### C8H11NO4S

O[C@@H]1COCC[C@]1(O)Oc1cnsc1: 3.4
O[C@@H]1COCC[C@@]1(O)Oc1cnsc1: 0.0